Distorted molecules: calculated positions (Å), relaxed positions (Å), forces (eV/Å, ±0.009) and work on the way back, half of force times distance (eV); atoms in the order of the SMILES, hydrogens last

C=C(C)[C@@H]1C[C@H]2CCC[C@@H]1C2:

29
positions, relaxed positions, forces, work
C 0.363 3.158 -0.467 0.333 3.209 -0.494 -0.583 3.266 -1.984 0.119
C -0.014 1.978 -0.874 -0.014 1.972 -0.858 -0.039 -2.071 0.677 0.012
C -0.653 1.722 -2.190 -0.663 1.713 -2.188 -0.792 -1.211 0.420 0.010
C 0.226 0.791 0.064 0.238 0.804 0.060 0.939 0.957 -0.161 0.012
C 1.317 -0.184 -0.526 1.290 -0.202 -0.498 -1.975 -0.798 1.572 0.056
C 0.644 -1.581 -0.418 0.634 -1.590 -0.418 0.622 -0.793 -0.530 0.000
C 0.849 -2.255 0.957 0.802 -2.231 0.963 -1.833 1.024 0.203 0.056
C 0.356 -1.275 2.070 0.355 -1.287 2.080 -0.179 -1.541 0.570 0.012
C -0.976 -0.591 1.787 -0.981 -0.609 1.765 -0.637 -1.745 -1.205 0.031
C -1.005 -0.058 0.342 -1.012 -0.072 0.330 0.214 -0.805 0.305 0.003
C -0.843 -1.242 -0.605 -0.842 -1.252 -0.630 -0.173 -0.718 -0.695 0.012
H 0.783 3.384 0.471 0.791 3.403 0.466 0.464 -0.017 0.951 -0.001
H 0.174 4.053 -1.154 0.168 4.056 -1.147 0.399 -1.218 1.058 0.001
H -1.658 1.249 -2.030 -1.664 1.301 -2.061 0.736 0.543 -0.281 0.016
H -0.082 1.014 -2.780 -0.094 0.993 -2.779 0.155 -0.257 -0.049 0.002
H -0.734 2.601 -2.779 -0.743 2.634 -2.762 -0.284 0.882 -0.373 0.013
H 0.583 1.228 1.021 0.593 1.222 1.004 -0.105 -0.223 -0.536 0.005
H 1.529 0.059 -1.520 1.523 0.039 -1.536 0.215 0.329 -1.608 0.009
H 2.228 -0.151 0.011 2.226 -0.150 0.060 0.929 0.143 0.672 0.016
H 1.030 -2.275 -1.202 1.023 -2.262 -1.184 -0.337 0.503 0.402 0.008
H 1.860 -2.533 1.151 1.844 -2.520 1.120 0.857 -0.101 0.008 -0.008
H 0.242 -3.173 1.007 0.209 -3.148 0.992 0.167 0.237 -0.154 0.001
H 0.302 -1.821 3.036 0.289 -1.827 3.025 -0.037 0.223 -0.477 0.002
H 1.111 -0.545 2.223 1.119 -0.519 2.221 0.744 0.844 0.060 0.014
H -1.820 -1.346 1.879 -1.798 -1.326 1.887 0.854 0.817 0.024 0.018
H -1.164 0.197 2.473 -1.159 0.202 2.475 -0.105 0.716 0.732 0.002
H -1.914 0.485 0.197 -1.937 0.484 0.164 -0.645 0.422 -0.222 0.011
H -1.514 -2.105 -0.390 -1.507 -2.083 -0.392 0.410 0.589 0.017 0.008
H -1.013 -0.970 -1.668 -1.025 -0.954 -1.663 0.021 0.004 0.607 0.001

Sum of the work: 0.441 eV. Energy above the relaxed shape: 0.442 eV

C=C/C=C(/CN)C(=O)C1CCC1:

27
positions, relaxed positions, forces, work
C -3.909 0.779 -1.620 -3.828 0.771 -1.753 -8.337 -2.495 -5.132 0.014
C -2.786 0.831 -1.185 -2.658 0.820 -1.100 14.326 2.921 7.962 1.239
C -2.174 -0.260 -0.343 -2.151 -0.334 -0.378 1.700 1.853 -0.522 -0.040
C -0.901 -0.334 0.259 -0.995 -0.438 0.308 -8.946 -9.762 -1.328 0.896
C -0.590 -1.835 1.021 -0.614 -1.738 0.958 1.527 3.005 -11.461 0.488
N -0.444 -1.636 2.227 -0.409 -1.531 2.392 0.320 0.718 15.801 1.347
C -0.029 0.547 0.497 -0.033 0.704 0.434 6.498 11.446 2.268 0.814
O -0.382 1.852 0.613 -0.406 1.860 0.474 1.701 -4.943 -0.498 -0.006
C 1.531 0.111 0.513 1.428 0.350 0.438 -5.457 9.657 -6.547 1.681
C 2.376 1.500 0.365 2.452 1.494 0.343 8.578 -12.633 9.118 0.264
C 3.352 0.660 -0.565 3.270 0.626 -0.638 -5.313 3.111 -5.942 0.382
C 1.849 -0.143 -0.994 2.005 -0.223 -0.889 13.486 -8.373 15.864 2.220
H -4.347 -0.295 -1.644 -4.433 -0.127 -1.752 -0.094 2.136 -0.025 0.185
H -4.094 1.530 -2.360 -4.207 1.626 -2.293 -1.471 0.251 -0.095 0.092
H -1.904 1.847 -0.913 -2.072 1.725 -1.091 -3.088 -2.522 -1.670 0.562
H -2.863 -1.045 -0.397 -2.774 -1.223 -0.433 -0.341 -2.021 0.501 0.156
H -1.332 -2.428 0.728 -1.380 -2.484 0.721 -3.186 -2.686 -1.816 0.158
H 0.392 -2.186 0.668 0.327 -2.103 0.540 -0.432 -0.193 -0.926 0.065
H -1.216 -1.173 2.812 -1.276 -1.241 2.825 1.287 -0.825 -1.629 -0.021
H -0.268 -2.556 2.767 -0.124 -2.392 2.839 -0.091 2.062 -0.974 0.127
H 1.728 -0.346 1.337 1.634 -0.320 1.273 1.790 -3.898 4.279 -0.272
H 3.054 1.754 1.380 2.930 1.815 1.264 -2.166 -0.172 -2.340 0.265
H 2.095 2.236 -0.031 2.004 2.357 -0.147 -5.062 10.361 -5.565 1.180
H 4.093 0.122 -0.131 4.031 0.047 -0.117 1.735 -1.957 1.219 0.028
H 3.653 1.093 -1.635 3.721 1.118 -1.496 0.071 -0.289 2.676 0.185
H 1.403 0.031 -1.717 1.440 0.144 -1.747 -7.736 3.549 -11.546 0.231
H 2.241 -1.263 -0.865 2.118 -1.302 -0.971 -1.299 1.698 -1.676 0.136

Sum of the work: 12.374 eV. Energy above the relaxed shape: 11.767 eV